# Calculated enthalpies of isomers (gas phase, 298.15 K, ±0.2 kcal/mol)

## C16H29NO3

isomer,relative enthalpy (kcal/mol)
CC[C@H]1CN[C@H]([C@H](O)O/C=C\[C@@H]2COC[C@@H]2C(C)C)C1,3.6
CC[C@H]1CN[C@H]([C@H](O)O/C=C\[C@H]2COC[C@@H]2C(C)C)C1,1.5
CC[C@H]1CN[C@H]([C@@H](O)O/C=C/[C@@H]2COC[C@@H]2C(C)C)C1,0.2
CC[C@H]1CN[C@@H]([C@H](O)O/C=C/[C@H]2COC[C@@H]2C(C)C)C1,0.0

## C11H18S2

isomer,relative enthalpy (kcal/mol)
C1CS[C@H]2S[C@@H]3CCC[C@H]3C[C@@H]2C1,5.1
C1CS[C@H]2S[C@H]3CCC[C@H]3C[C@@H]2C1,0.7
C1CS[C@H]2S[C@H]3CCC[C@@H]3C[C@@H]2C1,0.4
C1CS[C@H]2S[C@@H]3CCC[C@H]3C[C@H]2C1,0.0

## C10H12OS

isomer,relative enthalpy (kcal/mol)
COCc1cccc(/C=C\S)c1,0.6
COCc1cccc(/C=C/S)c1,0.0